## Vibrations, calculated (gas phase, harmonic)

### Sc1ncccn1, C4H4N2S

Harmonic vibrations (cm^-1): 157, 286, 331, 400, 445, 484, 636, 766, 792, 810, 929, 1001, 1004, 1006, 1091, 1112, 1203, 1233, 1290, 1426, 1463, 1600, 1617, 2722, 3181, 3184, 3228
Zero-point energy: 2.070 eV
Entropy at 298.15 K (vibrations below 60 cm^-1 counted as 60): 322.8 J/(mol K)
Rotational constants (GHz): 5.990, 1.726, 1.340

### C=C(C)CS(N)(=O)=O, C4H9NO2S

Harmonic vibrations (cm^-1): 59, 96, 155, 196, 211, 276, 311, 396, 413, 421, 471, 495, 569, 622, 696, 793, 845, 900, 923, 929, 999, 1043, 1075, 1094, 1162, 1196, 1273, 1330, 1405, 1419, 1448, 1460, 1490, 1508, 1590, 1704, 3036, 3068, 3107, 3137, 3140, 3148, 3239, 3541, 3655
Zero-point energy: 3.722 eV
Entropy at 298.15 K (vibrations below 60 cm^-1 counted as 60): 392.3 J/(mol K)
Rotational constants (GHz): 3.071, 1.285, 1.153

### O=C1NC(=O)[C@@H](c2ccco2)[C@H]1F, C8H6FNO3

Harmonic vibrations (cm^-1): 40, 55, 85, 129, 148, 267, 284, 297, 397, 446, 552, 583, 606, 629, 641, 664, 715, 752, 771, 806, 825, 882, 896, 900, 932, 948, 1026, 1037, 1100, 1166, 1183, 1204, 1223, 1235, 1275, 1300, 1332, 1346, 1373, 1396, 1424, 1550, 1651, 1820, 1866, 3067, 3129, 3263, 3273, 3298, 3619
Zero-point energy: 3.683 eV
Entropy at 298.15 K (vibrations below 60 cm^-1 counted as 60): 427.0 J/(mol K)
Rotational constants (GHz): 1.293, 0.708, 0.582

### CC(=O)[C@@H]1CCC[C@H]1C(C)C, C10H18O

Harmonic vibrations (cm^-1): 39, 55, 76, 133, 153, 162, 206, 241, 254, 282, 312, 337, 367, 450, 462, 545, 568, 596, 644, 775, 855, 883, 909, 919, 930, 935, 955, 976, 986, 997, 1029, 1045, 1094, 1116, 1116, 1174, 1183, 1196, 1200, 1229, 1266, 1275, 1291, 1320, 1339, 1351, 1354, 1358, 1380, 1396, 1405, 1412, 1422, 1472, 1485, 1493, 1494, 1496, 1500, 1511, 1514, 1519, 1770, 2992, 3013, 3027, 3029, 3032, 3038, 3041, 3047, 3053, 3091, 3099, 3100, 3102, 3107, 3108, 3109, 3117, 3161
Zero-point energy: 7.158 eV
Entropy at 298.15 K (vibrations below 60 cm^-1 counted as 60): 456.0 J/(mol K)
Rotational constants (GHz): 1.353, 0.935, 0.653

### C=C[C@@H](C(=O)c1ccccn1)[C@@H]1[C@@H](S)C[C@@H](S(C)(=O)=O)N[C@@H]1CC, C17H24N2O3S2

Harmonic vibrations (cm^-1): 21, 36, 42, 54, 68, 72, 78, 96, 105, 118, 145, 155, 160, 177, 181, 182, 219, 222, 235, 242, 258, 264, 281, 305, 324, 356, 363, 377, 399, 407, 423, 438, 480, 504, 521, 537, 558, 578, 596, 627, 639, 675, 722, 744, 756, 780, 784, 790, 808, 833, 844, 868, 904, 924, 936, 942, 947, 963, 972, 986, 989, 1012, 1013, 1022, 1033, 1038, 1058, 1062, 1075, 1080, 1101, 1110, 1114, 1131, 1147, 1164, 1169, 1176, 1198, 1214, 1235, 1259, 1271, 1280, 1286, 1299, 1312, 1314, 1322, 1326, 1330, 1339, 1346, 1362, 1364, 1374, 1383, 1396, 1405, 1417, 1454, 1455, 1468, 1469, 1485, 1496, 1501, 1503, 1504, 1513, 1617, 1635, 1680, 1740, 2685, 3027, 3034, 3040, 3041, 3049, 3055, 3058, 3063, 3064, 3095, 3114, 3116, 3126, 3141, 3168, 3170, 3175, 3182, 3194, 3212, 3224, 3235, 3486
Zero-point energy: 10.713 eV
Entropy at 298.15 K (vibrations below 60 cm^-1 counted as 60): 695.5 J/(mol K)
Rotational constants (GHz): 0.340, 0.130, 0.112

### C=C[C@@H](C(=O)c1ccccn1)[C@@H]1[C@@H](S)C[C@H](S(C)(=O)=O)N[C@@H]1CC, C17H24N2O3S2

Harmonic vibrations (cm^-1): 16, 22, 36, 49, 52, 69, 71, 79, 102, 119, 124, 142, 151, 159, 177, 179, 202, 211, 220, 240, 274, 284, 293, 305, 316, 342, 360, 394, 405, 417, 432, 441, 452, 498, 512, 520, 534, 573, 603, 625, 657, 706, 716, 722, 749, 757, 768, 778, 819, 833, 861, 890, 895, 917, 928, 932, 953, 968, 972, 988, 992, 1000, 1007, 1012, 1024, 1029, 1043, 1054, 1066, 1070, 1095, 1112, 1117, 1150, 1158, 1165, 1165, 1172, 1186, 1228, 1244, 1254, 1282, 1286, 1291, 1302, 1312, 1319, 1321, 1334, 1337, 1346, 1356, 1365, 1370, 1374, 1386, 1404, 1409, 1414, 1456, 1465, 1468, 1472, 1480, 1486, 1500, 1501, 1502, 1516, 1618, 1632, 1684, 1742, 2687, 2950, 3024, 3034, 3038, 3045, 3056, 3065, 3082, 3083, 3104, 3115, 3130, 3131, 3141, 3171, 3179, 3182, 3192, 3196, 3212, 3222, 3236, 3565
Zero-point energy: 10.707 eV
Entropy at 298.15 K (vibrations below 60 cm^-1 counted as 60): 703.9 J/(mol K)
Rotational constants (GHz): 0.273, 0.140, 0.129